# Conformers (computed, isolated molecules, atoms numbered as in the SMILES, hydrogens last, ±0.004 eV)

## CS[C@@H]1CCCNN(/C=N\O)C1

conformer	shape	relative energy (eV)
1	C1-S2-C3-C4 -167°; N7-N8-C9-N10 -36°; C9-N10-O11-H25 -177°	0.000
2	C1-S2-C3-C4 -170°; N7-N8-C9-N10 170°; C9-N10-O11-H25 -175°	0.004
3	C1-S2-C3-C4 -76°; N7-N8-C9-N10 171°; C9-N10-O11-H25 -176°	0.011
4	C1-S2-C3-C4 53°; N7-N8-C9-N10 172°; C9-N10-O11-H25 -176°	0.071
5	C1-S2-C3-C4 59°; N7-N8-C9-N10 171°; C9-N10-O11-H25 179°	0.147

## CS[C@@H]1CCCO[C@@H]2COC[C@@H]21

conformer	shape	relative energy (eV)
1	C1-S2-C3-C4 -111°	0.000
2	C1-S2-C3-C4 -71°	0.038
3	C1-S2-C3-C4 -172°	0.050
4	C1-S2-C3-C4 -146°	0.056
5	C1-S2-C3-C4 49°	0.100